Geometry, calculated (gas phase, Å, at the energy minimum):

37
C11H17N3O3S3
C 0.0233 -1.0176 1.9325
N 3.1084 -0.5325 -1.0402
H 0.4552 0.8087 3.0544
C -4.5581 1.6755 0.4198
C 1.1770 0.3183 0.1010
N 0.2603 1.3976 0.2497
H 5.5162 -3.2963 -1.4557
S -2.9541 0.9723 0.8836
S -0.7606 1.9222 -0.8957
H -2.6563 -1.0689 -1.0058
H -0.4535 -0.3997 3.9531
C -2.2647 0.9010 -0.8014
C 2.2005 0.4292 -0.8217
H 2.2857 1.3232 -1.4227
H -3.1818 2.6141 -1.7826
H -4.5216 2.7624 0.4441
C 2.0359 -1.8226 0.6769
O 3.9086 -2.6149 -0.4710
C 4.9046 -2.4008 -1.4680
H -5.3026 1.3060 1.1203
O -0.1872 1.6167 -2.1691
H -0.0768 -2.0801 2.1541
H -0.9333 -0.6895 1.5275
O -1.1313 3.2521 -0.5403
H -3.1093 1.1450 -2.7817
H 4.4490 -2.2614 -2.4457
C 1.0830 -0.8460 0.8858
H 1.2746 -0.6206 3.6581
H 2.0295 -2.7433 1.2426
N -1.8535 -0.4550 -1.0652
C 0.3424 -0.2631 3.2230
S -4.9369 1.0885 -1.2344
H 5.5041 -1.5243 -1.2335
H -1.4350 -0.5236 -1.9860
C -3.2800 1.5292 -1.7785
H 0.0213 1.7197 1.1745
C 3.0171 -1.6216 -0.3016

Structure: CCc1cc(OC)ncc1NS(=O)(=O)[C@]1(N)CSCS1